## Deprotonation enthalpies of N#Cc1ccc(CO)o1, computed (gas phase, 298.15 K, ±2 kJ/mol)

ion formed: atom | deprotonation enthalpy (kJ/mol)
N#Cc1ccc(C[O-])o1: O | 1500